## Bond dissociation enthalpies of COC(C)CCC#N, computed (gas phase, 298.15 K, from a machine-learned potential, ±1.9 kJ/mol)

{"bond": "C-O", "radicals_formed": "[CH3] (methyl radical) + CC([O])CCC#N", "bond_dissociation_enthalpy_kj_per_mol": 354}
{"bond": "C-O", "radicals_formed": "C[O] (methoxy radical) + C[CH]CCC#N", "bond_dissociation_enthalpy_kj_per_mol": 367}
{"bond": "C-C", "radicals_formed": "CO[CH]CCC#N + [CH3] (methyl radical)", "bond_dissociation_enthalpy_kj_per_mol": 363}
{"bond": "C-C", "radicals_formed": "C[CH]OC + [CH2]CC#N", "bond_dissociation_enthalpy_kj_per_mol": 369}
{"bond": "C-C", "radicals_formed": "[CH2]C(C)OC + [CH2]C#N", "bond_dissociation_enthalpy_kj_per_mol": 359}
{"bond": "C-C", "radicals_formed": "[CH2]CC(C)OC + [C]#N", "bond_dissociation_enthalpy_kj_per_mol": 513}
{"bond": "C-H", "radicals_formed": "[CH2]OC(C)CCC#N + [H] (hydrogen atom)", "bond_dissociation_enthalpy_kj_per_mol": 401}
{"bond": "C-H", "radicals_formed": "CO[C](C)CCC#N + [H] (hydrogen atom)", "bond_dissociation_enthalpy_kj_per_mol": 400}
{"bond": "C-H", "radicals_formed": "[CH2]C(CCC#N)OC + [H] (hydrogen atom)", "bond_dissociation_enthalpy_kj_per_mol": 427}
{"bond": "C-H", "radicals_formed": "COC(C)[CH]CC#N + [H] (hydrogen atom)", "bond_dissociation_enthalpy_kj_per_mol": 425}
{"bond": "C-H", "radicals_formed": "COC(C)C[CH]C#N + [H] (hydrogen atom)", "bond_dissociation_enthalpy_kj_per_mol": 392}